# Calculated reaction thermochemistry (gas phase, 298.15 K, from a machine-learned potential, ±0.7 kcal/mol)

reaction: type; heat of reaction (kcal/mol)
COC(=O)CC(=O)OC(C)=O + ClCl → COC(=O)C(Cl)C(=O)OC(C)=O + Cl: chlorination of a saturated carbon; -20.4
COC(=O)CC(=O)OC(C)=O + O → CC(=O)O + COC(=O)CC(=O)O: hydrolysis of the C(=O)-O bond; -9.5
COC(=O)CC(=O)OC(C)=O + ClCl → CC(=O)OC(=O)CC(=O)OCCl + Cl: chlorination of a saturated carbon; -25.9
COC(=O)CC(=O)OC(C)=O + O → CC(=O)OC(=O)CC(=O)O + CO: hydrolysis of the C(=O)-O bond; 5.4
COC(=O)CC(=O)S + ClCl → COC(=O)C(Cl)C(=O)S + Cl: chlorination of a saturated carbon; -22.7
COC(=O)CC(=O)S + ClCl → O=C(S)CC(=O)OCCl + Cl: chlorination of a saturated carbon; -27.0
COC(=O)CC(=O)S + C → CCC(=O)S + COC=O: exchange of groups with methane; 5.7
COC(=O)CC(=O)S + C → CC(=O)S + COC(C)=O: exchange of groups with methane; -1.1
COCC(=O)CC(=O)C#N + ClCl → COCC(=O)C(Cl)C(=O)C#N + Cl: chlorination of a saturated carbon; -22.4
COCC(=O)CC(=O)C#N + CO → COCC(O)(CC(=O)C#N)OC: addition of methanol to the carbonyl group; -11.4
COCC(=O)CC(=O)C#N + CN → CN=C(C#N)CC(=O)COC + O: imine formation with methylamine; -7.6
COCC(=O)CC(=O)C#N + ClCl → COC(Cl)C(=O)CC(=O)C#N + Cl: chlorination of a saturated carbon; -29.9
COCC(=O)CC(=O)C(F)F + ClCl → O=C(COCCl)CC(=O)C(F)F + Cl: chlorination of a saturated carbon; -30.3
COCC(=O)CC(=O)C(F)F + CO → COCC(=O)CC(O)(OC)C(F)F: addition of methanol to the carbonyl group; -13.8
COCC(=O)CC(=O)C(F)F + CN → CN=C(CC(=O)COC)C(F)F + O: imine formation with methylamine; -4.2
COCC(=O)CC(=O)C(F)F + CO → COCC(O)(CC(=O)C(F)F)OC: addition of methanol to the carbonyl group; -11.7
COCC(=O)CC(=O)[N+](=O)[O-] + C#N → COCC(O)(C#N)CC(=O)[N+](=O)[O-]: addition of hydrogen cyanide to the carbonyl group; -11.2
COCC(=O)CC(=O)[N+](=O)[O-] + [H][H] → COCC(O)CC(=O)[N+](=O)[O-]: hydrogenation of the C=O bond; -18.7
COCC(=O)CC(=O)[N+](=O)[O-] + O → COCC(O)(O)CC(=O)[N+](=O)[O-]: hydration of the carbonyl group; -6.0
COCC(=O)CC(=O)[N+](=O)[O-] + C → CCC(=O)COC + O=C[N+](=O)[O-]: exchange of groups with methane; 10.9
COc1ccc(C(=O)CC(=O)C(F)(F)F)cc1 + [H][H] → COc1ccc(C(O)CC(=O)C(F)(F)F)cc1: hydrogenation of the C=O bond; -14.6
COc1ccc(C(=O)CC(=O)C(F)(F)F)cc1 + ClCl → COc1ccc(C(=O)CC(=O)C(F)(F)F)cc1Cl + Cl: chlorination of the aromatic ring; -26.9
COc1ccc(C(=O)CC(=O)C(F)(F)F)cc1 + C#N → COc1ccc(C(O)(C#N)CC(=O)C(F)(F)F)cc1: addition of hydrogen cyanide to the carbonyl group; -8.2
COc1ccc(C(=O)CC(=O)C(F)(F)F)cc1 + C#N → COc1ccc(C(=O)CC(O)(C#N)C(F)(F)F)cc1: addition of hydrogen cyanide to the carbonyl group; -17.1
CP(C)C(=O)CC(=O)O + O → CP(C)C(O)(O)CC(=O)O: hydration of the carbonyl group; -6.7
CP(C)C(=O)CC(=O)O + CO → COC(O)(CC(=O)O)P(C)C: addition of methanol to the carbonyl group; -9.9
CP(C)C(=O)CC(=O)O + ClCl → CP(CCl)C(=O)CC(=O)O + Cl: chlorination of a saturated carbon; -25.5
CP(C)C(=O)CC(=O)O + C → CCC(=O)P(C)C + O=CO: exchange of groups with methane; 7.2
CS(=O)(=O)C(=O)CC(=O)C(F)(F)F + ClCl → CS(=O)(=O)C(=O)C(Cl)C(=O)C(F)(F)F + Cl: chlorination of a saturated carbon; -20.3
CS(=O)(=O)C(=O)CC(=O)C(F)(F)F + NO → CS(=O)(=O)C(=O)CC(=NO)C(F)(F)F + O: oxime formation; -15.7
CS(=O)(=O)C(=O)CC(=O)C(F)(F)F + CN → CN=C(CC(=O)S(C)(=O)=O)C(F)(F)F + O: imine formation with methylamine; -7.0
CS(=O)(=O)C(=O)CC(=O)C(F)(F)F + ClCl → O=C(CC(=O)S(=O)(=O)CCl)C(F)(F)F + Cl: chlorination of a saturated carbon; -21.0
CS(=O)(=O)C(=O)CC(=O)C(F)F + ClCl → O=C(CC(=O)S(=O)(=O)CCl)C(F)F + Cl: chlorination of a saturated carbon; -20.4
CS(=O)(=O)C(=O)CC(=O)C(F)F + O → CS(=O)(=O)C(=O)CC(O)(O)C(F)F: hydration of the carbonyl group; -13.8
CS(=O)(=O)C(=O)CC(=O)C(F)F + ClCl → CS(=O)(=O)C(=O)C(Cl)C(=O)C(F)F + Cl: chlorination of a saturated carbon; -21.1
CS(=O)(=O)C(=O)CC(=O)C(F)F + C → CC(F)F + CS(=O)(=O)C(=O)CC=O: exchange of groups with methane; 0.0
CS(=O)(=O)C(=O)CC(=O)CC#N + CN → CN=C(CC#N)CC(=O)S(C)(=O)=O + O: imine formation with methylamine; -2.2
CS(=O)(=O)C(=O)CC(=O)CC#N + C → CC#N + CC(=O)CC(=O)S(C)(=O)=O: exchange of groups with methane; -2.3
CS(=O)(=O)C(=O)CC(=O)CC#N + [H][H] → CS(=O)(=O)C(=O)CC(O)CC#N: hydrogenation of the C=O bond; -20.5
CS(=O)(=O)C(=O)CC(=O)CC#N + ClCl → CS(=O)(=O)C(=O)CC(=O)C(Cl)C#N + Cl: chlorination of a saturated carbon; -19.3
CS(=O)(=O)C(=O)CC(=O)Cl + C → CCC(=O)S(C)(=O)=O + O=CCl: exchange of groups with methane; 4.0
CS(=O)(=O)C(=O)CC(=O)Cl + ClCl → O=C(Cl)CC(=O)S(=O)(=O)CCl + Cl: chlorination of a saturated carbon; -20.7
CS(=O)(=O)C(=O)CC(=O)Cl + ClCl → CS(=O)(=O)C(=O)C(Cl)C(=O)Cl + Cl: chlorination of a saturated carbon; -20.3
CS(=O)(=O)C(=O)CC(=O)Cl + C → CC(=O)Cl + CC(=O)S(C)(=O)=O: exchange of groups with methane; -4.1
CS(=O)C(=O)CC(=O)CC(=O)O + C → CCC(=O)O + CS(=O)C(=O)CC=O: exchange of groups with methane; 9.4
CS(=O)C(=O)CC(=O)CC(=O)O + CO → COC(O)(CC(=O)O)CC(=O)S(C)=O: addition of methanol to the carbonyl group; -12.9
CS(=O)C(=O)CC(=O)CC(=O)O + [H][H] → CS(=O)C(=O)CC(O)CC(=O)O: hydrogenation of the C=O bond; -17.0
CS(=O)C(=O)CC(=O)CC(=O)O + ClCl → CS(=O)C(=O)CC(=O)C(Cl)C(=O)O + Cl: chlorination of a saturated carbon; -21.5